Calculated positions (bohr) and forces (hartree/bohr, ±0.00018), distorted molecules. Atoms in the order of the SMILES, hydrogens last

## C[Si](C)(C)[C@@H]1C=CCC[C@@H]1CN

Energy above the relaxed shape: 0.1469 hartree

atom x y z Fx Fy Fz
C1 4.513 -1.939 -2.934 -0.0806 -0.0716 -0.0529
Si2 2.814 -0.334 -0.449 -0.0321 -0.0095 0.0018
C3 4.433 -1.190 2.421 -0.0609 0.0829 0.0383
C4 3.018 3.075 -1.047 0.0658 0.0087 0.0303
C5 -0.641 -1.624 -0.507 0.0200 0.0719 0.0988
C6 -1.573 -1.692 -2.925 -0.0441 -0.0022 -0.0659
C7 -3.490 -0.341 -3.858 0.0105 0.0198 -0.0055
C8 -4.661 1.830 -2.375 -0.0638 -0.0270 -0.1011
C9 -3.332 2.221 -0.013 -0.0762 0.0218 0.0374
C10 -2.626 -0.125 1.432 0.0201 -0.0059 -0.0963
C11 -1.668 0.549 3.848 -0.1065 -0.0477 0.0973
N12 -1.014 -1.416 5.677 -0.0439 -0.0556 0.0073
H13 4.350 -4.194 -2.789 0.0005 0.0479 0.0014
H14 3.593 -1.537 -4.899 0.0226 -0.0032 0.0323
H15 6.378 -1.596 -2.899 0.0686 0.0177 -0.0053
H16 3.671 -0.093 4.146 0.0145 -0.0097 -0.0265
H17 6.294 -0.850 2.308 0.0715 0.0248 -0.0070
H18 4.425 -2.935 3.048 -0.0123 -0.0969 0.0217
H19 2.326 4.358 0.340 -0.0056 0.0036 0.0233
H20 1.957 3.596 -2.571 -0.0200 0.0109 -0.0534
H21 5.152 3.676 -1.254 -0.0409 -0.0132 -0.0036
H22 -0.584 -3.340 0.370 0.0105 -0.0573 0.0164
H23 -0.870 -3.039 -4.218 0.0130 -0.0175 -0.0102
H24 -3.897 -0.737 -5.825 -0.0098 0.0066 0.0008
H25 -4.971 3.612 -3.831 0.0162 -0.0382 0.0430
H26 -6.729 1.171 -2.162 0.0254 0.0127 0.0054
H27 -4.963 3.123 1.025 0.0258 0.0038 0.0083
H28 -2.074 3.628 -0.473 0.0464 0.0262 0.0088
H29 -4.356 -1.212 1.446 -0.0024 -0.0107 0.0068
H30 -3.111 1.690 5.070 0.0132 -0.0139 -0.0313
H31 -0.259 1.680 3.864 0.1025 0.0786 -0.0112
H32 -2.474 -2.936 5.771 0.0370 0.0490 -0.0039
H33 0.486 -2.390 5.088 0.0150 -0.0067 -0.0054

Bond to hydrogen, length, relaxed length, force on H away from its neighbour:
C1–H13 2.266 2.063 -0.0476
C1–H14 2.207 2.059 -0.0388
C1–H15 1.897 2.063 0.0706
C3–H16 2.182 2.060 -0.0309
C3–H17 1.895 2.064 0.0751
C3–H18 1.854 2.063 0.0986
C4–H19 2.012 2.061 0.0203
C4–H20 1.929 2.062 0.0561
C4–H21 2.227 2.062 -0.0424
C5–H22 1.928 2.076 0.0588
C6–H23 1.995 2.048 0.0230
C7–H24 2.047 2.049 -0.0001
C8–H25 2.322 2.064 -0.0584
C8–H26 2.181 2.069 -0.0274
C9–H27 2.133 2.064 -0.0141
C9–H28 1.943 2.062 0.0469
C10–H29 2.043 2.077 0.0078
C11–H30 2.208 2.063 -0.0331
C11–H31 1.807 2.066 0.1290
N12–H32 2.110 1.913 -0.0611
N12–H33 1.883 1.909 0.0171

## C=CCOC/C=C\C(C)=O

Energy above the relaxed shape: 0.0111 hartree

atom x y z Fx Fy Fz
C1 -6.210 3.932 3.255 -0.0088 0.0123 -0.0030
C2 -4.489 3.050 4.850 0.0210 -0.0289 -0.0181
C3 -2.175 1.455 3.967 -0.0286 0.0065 0.0235
O4 -2.124 1.244 1.337 -0.0023 0.0003 0.0042
C5 -0.002 -0.166 0.623 0.0144 -0.0058 -0.0281
C6 0.014 -0.210 -2.327 -0.0262 0.0055 0.0733
C7 1.704 -1.299 -3.723 0.0287 -0.0112 -0.0285
C8 4.008 -2.490 -2.726 0.0088 -0.0063 -0.0261
C9 5.858 -3.485 -4.704 -0.0113 -0.0042 0.0134
O10 4.428 -2.685 -0.503 0.0034 -0.0017 0.0220
H11 -7.850 5.001 3.921 0.0069 -0.0055 -0.0010
H12 -6.008 3.743 1.222 0.0012 -0.0018 0.0046
H13 -4.717 3.160 6.862 0.0001 0.0041 0.0062
H14 -2.275 -0.473 4.857 -0.0007 0.0140 -0.0060
H15 -0.474 2.359 4.721 0.0037 -0.0001 -0.0036
H16 -0.013 -2.121 1.443 -0.0011 0.0148 -0.0074
H17 1.733 0.781 1.283 -0.0031 -0.0052 -0.0001
H18 -1.638 0.644 -3.064 -0.0118 0.0086 -0.0110
H19 1.511 -1.205 -5.741 0.0002 -0.0019 -0.0069
H20 4.939 -4.896 -5.859 -0.0046 -0.0037 -0.0040
H21 6.472 -2.008 -5.931 0.0037 0.0123 -0.0086
H22 7.456 -4.342 -3.794 0.0065 -0.0019 0.0051

Bond to hydrogen, length, relaxed length, force on H away from its neighbour:
C1–H11 2.068 2.039 -0.0086
C1–H12 2.052 2.040 -0.0043
C2–H13 2.028 2.049 0.0064
C3–H14 2.126 2.076 -0.0152
C3–H15 2.069 2.075 0.0017
C5–H16 2.120 2.070 -0.0165
C5–H17 2.084 2.068 -0.0050
C6–H18 2.000 2.048 0.0175
C7–H19 2.029 2.045 0.0068
C9–H20 2.042 2.062 0.0069
C9–H21 2.016 2.060 0.0154
C9–H22 2.029 2.050 0.0082